Conformers (calculated, isolated molecules, atoms numbered as in the SMILES, hydrogens last, ±0.4 kJ/mol)

O[C@@H](c1cnnnc1)[C@@H]1CC[C@@H]2CCSC[C@H]2SC1:

conformer: shape | relative energy (kJ/mol)
- 1: H20-O1-C2-C3 65°; O1-C2-C3-C4 30°; O1-C2-C9-C10 -66°; C11 on C12 equatorial; S18 on C17 equatorial | 0.0
- 2: H20-O1-C2-C3 -176°; O1-C2-C3-C4 30°; O1-C2-C9-C10 -64°; C11 on C12 equatorial; S18 on C17 equatorial | 0.1
- 3: H20-O1-C2-C3 67°; O1-C2-C3-C4 23°; O1-C2-C9-C10 65°; C11 on C12 equatorial; S18 on C17 equatorial | 0.3
- 4: H20-O1-C2-C3 175°; O1-C2-C3-C4 43°; O1-C2-C9-C10 -179°; C11 on C12 equatorial; S18 on C17 equatorial | 3.6
- 5: H20-O1-C2-C3 -102°; O1-C2-C3-C4 16°; O1-C2-C9-C10 61°; C11 on C12 equatorial; S18 on C17 equatorial | 4.7

O[C@@H](c1cnnnc1)[C@@H]1CC[C@H]2CCSC[C@H]2SC1:

- 1: H20-O1-C2-C3 -80°; O1-C2-C3-C4 13°; O1-C2-C9-C10 62°; C11 on C12 equatorial; S18 on C17 axial | 0.0
- 2: H20-O1-C2-C3 60°; O1-C2-C3-C4 48°; O1-C2-C9-C10 179° | 0.1
- 3: H20-O1-C2-C3 71°; O1-C2-C3-C4 20°; O1-C2-C9-C10 66° | 0.7
- 4: H20-O1-C2-C3 65°; O1-C2-C3-C4 -147°; O1-C2-C9-C10 -62° | 1.3
- 5: H20-O1-C2-C3 70°; O1-C2-C3-C4 -139°; O1-C2-C9-C10 -173°; C11 on C12 equatorial; S18 on C17 axial | 4.7